Computed reaction enthalpies from bond strengths (gas phase, 298.15 K, bond dissociation enthalpies in kcal/mol, from a machine-learned potential, ±0.7 kcal/mol)

N#Cc1c[nH]c2cc(-c3ccccc3)ccc12 + methane, C -> toluene, Cc1ccccc1 + N#Cc1c[nH]c2ccccc12; broken C-C in N#Cc1c[nH]c2cc(-c3ccccc3)ccc12 118.5, C-H in methane, C 104.7; formed C-C in toluene, Cc1ccccc1 103.0, C-H in N#Cc1c[nH]c2ccccc12 113.2; ΔH 223.2 - 216.2 = 7.0 kcal/mol